Proton affinities of CC(=O)NC1NC1c1ccc(Cl)cc1 (computed, gas phase, 298.15 K, ±0.6 kcal/mol):

ion formed: atom | proton affinity (kcal/mol)
CC(=O)NC1[NH2+]C1c1ccc(Cl)cc1: N | 222.5
CC(=[OH+])NC1NC1c1ccc(Cl)cc1: O | 219.8